Calculated positions (bohr) and forces (hartree/bohr, ±0.00018), distorted molecules. Atoms in the order of the SMILES, hydrogens last

## COc1ccc(B(O)O)[nH]1

Energy above the relaxed shape: 0.2964 hartree

18
positions, forces
C -2.198 5.211 3.164 -0.2602 0.0280 -0.1353
O -1.818 4.241 0.788 0.0348 -0.0926 -0.0355
C -0.601 1.578 0.926 -0.1699 0.2775 -0.3433
C 0.303 0.560 2.625 0.1461 -0.1805 0.3045
C 1.408 -1.821 1.789 -0.0633 0.0468 -0.0830
C 0.601 -1.964 -0.702 0.0308 0.0139 -0.0882
B 1.421 -3.963 -2.901 -0.0544 0.1380 -0.0690
O 2.634 -5.909 -2.361 0.0726 -0.1452 -0.0513
O 1.153 -3.009 -5.695 -0.0025 0.1693 0.2864
N -0.348 0.636 -1.720 0.0211 -0.0817 0.1423
H -3.576 4.056 4.085 -0.0046 -0.0045 0.0205
H -3.293 7.095 2.492 0.0303 -0.0333 0.0346
H -0.697 5.378 3.848 0.2254 0.0388 0.1276
H 0.270 0.839 4.732 -0.0034 0.0121 -0.0311
H 1.992 -3.416 2.636 0.0225 -0.0447 0.0398
H 3.184 -6.997 -4.068 -0.0220 0.0467 0.0757
H 1.146 -3.992 -6.848 0.0009 -0.1884 -0.2094
H -0.630 1.217 -3.525 -0.0040 -0.0002 0.0147

## CO/N=C\C=C\c1ccc(C#N)cc1

Energy above the relaxed shape: 0.0109 hartree

24
positions, forces
C 0.911 -1.386 -9.598 0.0484 -0.0023 -0.0145
O 1.017 -0.908 -7.011 -0.0083 0.0043 0.0271
N 3.321 0.152 -6.332 0.0043 -0.0074 -0.0356
C 3.530 0.619 -4.001 -0.0210 0.0026 0.0318
C 1.548 0.258 -2.047 0.0285 0.0057 -0.0180
C 2.036 0.880 0.356 -0.0023 -0.0036 -0.0061
C 0.273 0.566 2.406 -0.0114 0.0011 0.0407
C -2.238 -0.287 2.167 0.0110 -0.0015 -0.0130
C -3.843 -0.577 4.198 0.0086 0.0077 -0.0038
C -2.957 0.064 6.587 -0.0317 -0.0108 0.0249
C -4.638 -0.219 8.772 0.0561 0.0101 -0.0737
N -5.939 -0.454 10.442 -0.0459 -0.0080 0.0593
C -0.530 0.885 6.956 0.0251 0.0112 0.0222
C 1.067 1.127 4.911 0.0157 0.0079 -0.0210
H -0.851 -2.210 -9.986 -0.0245 -0.0077 -0.0030
H 1.221 0.335 -10.689 -0.0036 0.0000 0.0001
H 2.431 -2.752 -10.132 -0.0114 0.0093 0.0026
H 5.321 1.447 -3.478 0.0014 0.0001 0.0018
H -0.202 -0.505 -2.694 -0.0083 -0.0032 -0.0003
H 3.885 1.612 0.838 0.0006 0.0008 0.0004
H -2.892 -0.775 0.308 -0.0048 -0.0008 -0.0041
H -5.752 -1.184 3.909 -0.0051 -0.0032 0.0011
H 0.184 1.373 8.877 -0.0100 -0.0056 -0.0189
H 2.994 1.872 5.179 -0.0112 -0.0064 0.0000